**Computed conformers (isolated molecules, atoms numbered as in the SMILES, hydrogens last, ±0.004 eV)**

C[C@H](c1ccc(Cc2ccncc2)cc1[N+](=O)[O-])[C@H](S)/C=N\O:

{"conformer": "1", "shape": "C1-C2-C3-C4 -68°; C5-C6-C7-C8 -71°; C6-C7-C8-C9 -26°; C14-C15-N16-O17 -42°; C1-C2-C19-S20 -71°", "energy_above_the_lowest_ev": 0.000}
{"conformer": "2", "shape": "C1-C2-C3-C4 -67°; C5-C6-C7-C8 -170°; C6-C7-C8-C9 -98°; C14-C15-N16-O17 -43°; C1-C2-C19-S20 -70°", "energy_above_the_lowest_ev": 0.024}
{"conformer": "3", "shape": "C1-C2-C3-C4 -81°; C5-C6-C7-C8 136°; C6-C7-C8-C9 123°; C14-C15-N16-O17 -40°; C1-C2-C19-S20 -66°", "energy_above_the_lowest_ev": 0.032}
{"conformer": "4", "shape": "C1-C2-C3-C4 -61°; C5-C6-C7-C8 -173°; C6-C7-C8-C9 -87°; C14-C15-N16-O17 -133°; C1-C2-C19-S20 -63°", "energy_above_the_lowest_ev": 0.042}
{"conformer": "5", "shape": "C1-C2-C3-C4 -44°; C5-C6-C7-C8 -43°; C6-C7-C8-C9 119°; C14-C15-N16-O17 -51°; C1-C2-C19-S20 54°", "energy_above_the_lowest_ev": 0.088}

C[C@H](c1ccc(Cc2ccncc2)cc1[N+](=O)[O-])[C@@H](S)/C=N/O:

{"conformer": "1", "shape": "C1-C2-C3-C4 -49°; C5-C6-C7-C8 138°; C6-C7-C8-C9 108°; C14-C15-N16-O17 -43°; C1-C2-C19-S20 65°", "energy_above_the_lowest_ev": 0.000}
{"conformer": "2", "shape": "C1-C2-C3-C4 -75°; C5-C6-C7-C8 69°; C6-C7-C8-C9 70°; C14-C15-N16-O17 139°; C1-C2-C19-S20 177°", "energy_above_the_lowest_ev": 0.028}
{"conformer": "3", "shape": "C1-C2-C3-C4 -61°; C5-C6-C7-C8 -49°; C6-C7-C8-C9 127°; C14-C15-N16-O17 -136°; C1-C2-C19-S20 174°", "energy_above_the_lowest_ev": 0.042}
{"conformer": "4", "shape": "C1-C2-C3-C4 -67°; C5-C6-C7-C8 -76°; C6-C7-C8-C9 -18°; C14-C15-N16-O17 -42°; C1-C2-C19-S20 -180°", "energy_above_the_lowest_ev": 0.052}
{"conformer": "5", "shape": "C1-C2-C3-C4 -66°; C5-C6-C7-C8 -58°; C6-C7-C8-C9 -47°; C14-C15-N16-O17 135°; C1-C2-C19-S20 173°", "energy_above_the_lowest_ev": 0.068}

C[C@H](c1ccc(F)cn1)[C@H]1COCC[C@@H]1OC(F)(F)F:

{"conformer": "1", "shape": "C1-C2-C3-C4 -9°; C1-C2-C10-C11 -71°; C14-C15-O16-C17 94°; C15-O16-C17-F18 -58°; C2 on C10 equatorial; O16 on C15 equatorial", "energy_above_the_lowest_ev": 0.000}
{"conformer": "2", "shape": "C1-C2-C3-C4 -20°; C1-C2-C10-C11 80°; C14-C15-O16-C17 75°; C15-O16-C17-F18 166°; C2 on C10 equatorial; O16 on C15 equatorial", "energy_above_the_lowest_ev": 0.008}
{"conformer": "3", "shape": "C1-C2-C3-C4 -62°; C1-C2-C10-C11 -176°; C14-C15-O16-C17 88°; C15-O16-C17-F18 -64°; C2 on C10 equatorial; O16 on C15 equatorial", "energy_above_the_lowest_ev": 0.062}
{"conformer": "4", "shape": "C1-C2-C3-C4 -18°; C1-C2-C10-C11 83°; C14-C15-O16-C17 -43°; C15-O16-C17-F18 -48°; C2 on C10 equatorial; O16 on C15 equatorial", "energy_above_the_lowest_ev": 0.112}
{"conformer": "5", "shape": "C1-C2-C3-C4 -60°; C1-C2-C10-C11 177°; C14-C15-O16-C17 -47°; C15-O16-C17-F18 -165°; C2 on C10 equatorial; O16 on C15 equatorial", "energy_above_the_lowest_ev": 0.159}